Relaxed molecules, calculated positions (Å). Atoms in the order of the SMILES, hydrogens last

C1: at (3.602, -1.453, 0.754)
O2: at (2.359, -1.934, 0.220)
C3: at (1.425, -0.990, 0.064)
O4: at (1.579, 0.169, 0.343)
C5: at (0.157, -1.591, -0.499)
C6: at (-0.856, -0.502, -0.766)
O7: at (-0.880, 0.132, -1.790)
S8: at (-1.975, -0.242, 0.579)
C9: at (-2.833, 1.214, -0.055)
C10: at (-1.976, 2.449, 0.115)
Cl11: at (-2.863, 3.880, -0.484)
H12: at (4.027, -0.703, 0.092)
H13: at (3.444, -1.018, 1.736)
H14: at (4.246, -2.322, 0.816)
H15: at (0.390, -2.094, -1.435)
H16: at (-0.222, -2.330, 0.207)
H17: at (-3.065, 1.043, -1.103)
H18: at (-3.758, 1.296, 0.512)
H19: at (-1.060, 2.370, -0.462)
H20: at (-1.740, 2.630, 1.158)

Bonds of each atom but hydrogen, with their lengths:
C1: O2 1.436, H12 1.087, H13 1.086, H14 1.083
O2: C1 1.436, C3 1.337
C3: O2 1.337, O4 1.202, C5 1.512
O4: C3 1.202
C5: C3 1.512, C6 1.511, H15 1.088, H16 1.090
C6: C5 1.511, O7 1.205, S8 1.769
O7: C6 1.205
S8: C6 1.769, C9 1.805
C9: S8 1.805, C10 1.513, H17 1.087, H18 1.088
C10: C9 1.513, Cl11 1.787, H19 1.085, H20 1.085
Cl11: C10 1.787

Double bonds: C3=O4, C6=O7

SMILES: COC(=O)CC(=O)SCCCl

---

N1: at (5.403, 0.626, -0.143)
C2: at (4.273, 0.374, -0.159)
C3: at (2.873, 0.059, -0.180)
C4: at (2.036, 0.674, -1.114)
C5: at (0.686, 0.361, -1.138)
C6: at (0.156, -0.564, -0.236)
C7: at (-1.316, -0.906, -0.270)
C8: at (-2.187, 0.230, 0.187)
N9: at (-2.760, 1.105, -0.541)
O10: at (-2.477, 0.922, -1.890)
C11: at (-2.449, 0.357, 1.666)
F12: at (-3.194, 1.399, 1.987)
F13: at (-3.065, -0.746, 2.117)
F14: at (-1.291, 0.452, 2.332)
C15: at (0.999, -1.167, 0.693)
C16: at (2.353, -0.863, 0.726)
H17: at (2.448, 1.387, -1.814)
H18: at (0.035, 0.835, -1.859)
H19: at (-1.614, -1.167, -1.284)
H20: at (-1.506, -1.766, 0.371)
H21: at (-3.004, 1.610, -2.303)
H22: at (0.595, -1.878, 1.401)
H23: at (3.005, -1.332, 1.448)

Bonds of each atom but hydrogen, with their lengths:
N1: C2 1.158
C2: N1 1.158, C3 1.435
C3: C2 1.435, C4 1.397, C16 1.393
C4: C3 1.397, C5 1.386, H17 1.081
C5: C4 1.386, C6 1.396, H18 1.081
C6: C5 1.396, C7 1.512, C15 1.392
C7: C6 1.512, C8 1.503, H19 1.089, H20 1.089
C8: C7 1.503, N9 1.274, C11 1.507
N9: C8 1.274, O10 1.390
O10: N9 1.390, H21 0.960
C11: C8 1.507, F12 1.321, F13 1.341, F14 1.339
F12: C11 1.321
F13: C11 1.341
F14: C11 1.339
C15: C6 1.392, C16 1.388, H22 1.082
C16: C3 1.393, C15 1.388, H23 1.080

Double bond: C8=N9
Triple bond: N1#C2
Aromatic bonds: C3:C4, C3:C16, C4:C5, C5:C6, C6:C15, C15:C16

SMILES: N#Cc1ccc(C/C(=N\O)C(F)(F)F)cc1

---

C1: at (2.911, 0.338, -1.068)
N2: at (2.159, -0.032, 0.157)
C3: at (3.079, -0.730, 1.088)
O4: at (1.698, 1.110, 0.753)
C5: at (1.024, -0.927, -0.255)
C6: at (0.122, -1.403, 0.869)
C7: at (-0.810, -0.349, 1.478)
C8: at (-1.730, 0.262, 0.455)
C9: at (-1.411, 1.477, -0.157)
C10: at (-2.250, 2.021, -1.124)
C11: at (-3.416, 1.359, -1.497)
C12: at (-3.740, 0.148, -0.896)
C13: at (-2.901, -0.393, 0.073)
H14: at (3.692, 1.023, -0.758)
H15: at (3.327, -0.547, -1.549)
H16: at (2.216, 0.850, -1.724)
H17: at (2.547, -0.885, 2.019)
H18: at (3.418, -1.674, 0.664)
H19: at (3.912, -0.058, 1.263)
H20: at (0.455, -0.339, -0.972)
H21: at (1.465, -1.784, -0.767)
H22: at (0.708, -1.877, 1.657)
H23: at (-0.492, -2.196, 0.432)
H24: at (-0.209, 0.427, 1.945)
H25: at (-1.411, -0.841, 2.247)
H26: at (-0.488, 1.969, 0.125)
H27: at (-1.994, 2.964, -1.586)
H28: at (-4.068, 1.786, -2.246)
H29: at (-4.648, -0.371, -1.175)
H30: at (-3.164, -1.332, 0.547)

Bonds of each atom but hydrogen, with their lengths:
C1: N2 1.484, H14 1.084, H15 1.090, H16 1.084
N2: C1 1.484, C3 1.483, O4 1.368, C5 1.503
C3: N2 1.483, H17 1.083, H18 1.089, H19 1.084
O4: N2 1.368
C5: N2 1.503, C6 1.518, H20 1.088, H21 1.091
C6: C5 1.518, C7 1.533, H22 1.090, H23 1.094
C7: C6 1.533, C8 1.505, H24 1.087, H25 1.093
C8: C7 1.505, C9 1.397, C13 1.395
C9: C8 1.397, C10 1.391, H26 1.083
C10: C9 1.391, C11 1.392, H27 1.081
C11: C10 1.392, C12 1.390, H28 1.081
C12: C11 1.390, C13 1.391, H29 1.082
C13: C8 1.395, C12 1.391, H30 1.084

Aromatic bonds: C8:C9, C8:C13, C9:C10, C10:C11, C11:C12, C12:C13

SMILES: C[N+](C)([O-])CCCc1ccccc1